## Bonds broken and formed (computed, gas phase, 298.15 K, bond dissociation enthalpies in kJ/mol, machine-learned potential, ±1.9 kJ/mol)

CC(=O)C(O)C=O + C → CC(C)=O + O=CCO
Broken: C-C in CC(=O)C(O)C=O 265.6, C-H in C 438.0
Formed: C-C in CC(C)=O 352.2, C-H in O=CCO 332.6
ΔH = 703.6 - 684.8 = 18.8 kJ/mol

COCC(F)F + O → COCO + FCF
Broken: C-C in COCC(F)F 378.0, O-H in O 496.4
Formed: C-O in COCO 408.7, C-H in FCF 425.1
ΔH = 874.4 - 833.8 = 40.6 kJ/mol